Computed heats of reaction (gas phase, 298.15 K, ±0.017 to 0.04 eV)

{"reaction": "C#CCC[SiH2]c1ccc(F)cc1[N+](=O)[O-] + O ⇌ C#CCC[SiH2]c1ccc(F)cc1 + O[N+](=O)[O-]", "delta_h_ev": 1.359, "gibbs_energy_of_reaction_ev": 1.248}
{"reaction": "C#CCC[SiH2]c1ccc(F)c([N+](=O)[O-])c1 + O ⇌ C#CCC[SiH2]c1ccc(F)cc1 + O[N+](=O)[O-]", "delta_h_ev": 1.012, "gibbs_energy_of_reaction_ev": 0.944}
{"reaction": "C=CCC[SiH2]c1ccc(F)cc1 ⇌ C#CCC[SiH2]c1ccc(F)cc1 + [H][H]", "delta_h_ev": 1.729, "gibbs_energy_of_reaction_ev": 1.342}
{"reaction": "C#CC(Cl)C[SiH2]c1ccc(F)cc1 + Cl ⇌ C#CCC[SiH2]c1ccc(F)cc1 + ClCl", "delta_h_ev": 1.185, "gibbs_energy_of_reaction_ev": 1.148}
{"reaction": "C#CC + C[SiH2]C ⇌ C#CC[SiH2]C + C", "delta_h_ev": -0.067, "gibbs_energy_of_reaction_ev": -0.038}
{"reaction": "C#C + CC[SiH2]C ⇌ C#CC[SiH2]C + C", "delta_h_ev": -0.420, "gibbs_energy_of_reaction_ev": -0.418}
{"reaction": "C=CC[SiH2]C ⇌ C#CC[SiH2]C + [H][H]", "delta_h_ev": 1.700, "gibbs_energy_of_reaction_ev": 1.321}
{"reaction": "C#CC[SiH2]CCl + Cl ⇌ C#CC[SiH2]C + ClCl", "delta_h_ev": 1.063, "gibbs_energy_of_reaction_ev": 1.034}
{"reaction": "C#C[SiH2]CC=C ⇌ C#CC[SiH2]C#C + [H][H]", "delta_h_ev": 1.717, "gibbs_energy_of_reaction_ev": 1.334}
{"reaction": "C#C[SiH2]C(Cl)C#C + Cl ⇌ C#CC[SiH2]C#C + ClCl", "delta_h_ev": 1.010, "gibbs_energy_of_reaction_ev": 0.991}
{"reaction": "C#CC + C#C[SiH2]C ⇌ C#CC[SiH2]C#C + C", "delta_h_ev": -0.032, "gibbs_energy_of_reaction_ev": 0.013}
{"reaction": "C#C + C#C[SiH2]CC ⇌ C#CC[SiH2]C#C + C", "delta_h_ev": -0.371, "gibbs_energy_of_reaction_ev": -0.371}